**Calculated enthalpies of homolysis of CSCNC(=O)NCCN (gas phase, 298.15 K, ±0.02 eV)**

bond	radicals formed	enthalpy of homolysis (eV)
N-H	CSCNC(=O)[N]CCN + [H] (hydrogen atom)	4.469
N-H	CSC[N]C(=O)NCCN + [H] (hydrogen atom)	4.416
N-H	CSCNC(=O)NCC[NH] + [H] (hydrogen atom)	4.348
C-N	CSCN[C]=O + [NH]CCN	4.129
C-N	CSC[NH] + NCCN[C]=O	4.096
C-H	[CH2]SCNC(=O)NCCN + [H] (hydrogen atom)	4.057
C-N	CSCNC([NH])=O + [CH2]CN	4.050
C-H	CSCNC(=O)N[CH]CN + [H] (hydrogen atom)	4.014
C-H	CS[CH]NC(=O)NCCN + [H] (hydrogen atom)	3.988
C-H	CSCNC(=O)NC[CH]N + [H] (hydrogen atom)	3.968
C-N	[CH2]CNC(=O)NCSC + [NH2] (amino radical)	3.820
C-N	[CH2]SC + [NH]C(=O)NCCN	3.656
C-C	[CH2]NC(=O)NCSC + [CH2]N	3.399
C-S	[CH3] (methyl radical) + NCCNC(=O)NC[S]	3.219
C-S	C[S] + [CH2]NC(=O)NCCN	2.959